Bonds broken and formed (calculated, gas phase, 298.15 K, bond dissociation enthalpies in kcal/mol, machine-learned potential, ±0.4 kcal/mol)

C=C(C)CC(=N)CO + hydrogen fluoride, F → N=C(CO)CF + propene, C=CC; broken C-C in C=C(C)CC(=N)CO 90.9, F-H in hydrogen fluoride, F 136.3; formed C-F in N=C(CO)CF 102.4, C-H in propene, C=CC 107.6; ΔH 227.2 - 210.0 = 17.2 kcal/mol

O=CC=CF + hydrogen, [H][H] → hydrogen fluoride, F + acrolein, C=CC=O; broken F-C in O=CC=CF 124.3, H-H in hydrogen, [H][H] 104.1; formed F-H in hydrogen fluoride, F 136.3, C-H in acrolein, C=CC=O 111.9; ΔH 228.4 - 248.2 = -19.8 kcal/mol